Calculated effects of one substituent (gas phase, 298.15 K, ±0.6 kcal/mol):

**Addition of hydrogen cyanide to the carbonyl group with C#N**

substituent: molecule, product, reaction enthalpy (kcal/mol)
H: CC(=O)P(C)C, CP(C)C(C)(O)C#N, -14.2
2-thienyl: CP(C)C(=O)Cc1cccs1, CP(C)C(O)(C#N)Cc1cccs1, -13.7
4-chlorophenyl: CP(C)C(=O)Cc1ccc(Cl)cc1, CP(C)C(O)(C#N)Cc1ccc(Cl)cc1, -13.4
cyclopropyl: CP(C)C(=O)CC1CC1, CP(C)C(O)(C#N)CC1CC1, -12.9
methylthio: CSCC(=O)P(C)C, CSCC(O)(C#N)P(C)C, -12.8
carboxymethyl: CP(C)C(=O)CCC(=O)O, CP(C)C(O)(C#N)CCC(=O)O, -11.7
trimethylsilyl: CP(C)C(=O)C[Si](C)(C)C, CP(C)C(O)(C#N)C[Si](C)(C)C, -9.0

**Bond dissociation enthalpy**

substituent: molecule, product, bond dissociation enthalpy (kcal/mol)
allyl: C=CCCc1cccc(C(F)(F)F)c1, C=CCCc1[c]c(C(F)(F)F)ccc1 + [H], 113.8
2-hydroxyethyl: OCCCc1cccc(C(F)(F)F)c1, OCCCc1[c]c(C(F)(F)F)ccc1 + [H], 113.9
H: Cc1cccc(C(F)(F)F)c1, Cc1[c]c(C(F)(F)F)ccc1 + [H], 114.0
vinyl: C=CCc1cccc(C(F)(F)F)c1, C=CCc1[c]c(C(F)(F)F)ccc1 + [H], 114.2
hydroxy: OCc1cccc(C(F)(F)F)c1, OCc1[c]c(C(F)(F)F)ccc1 + [H], 114.2
propynyl: CC#CCc1cccc(C(F)(F)F)c1, CC#CCc1[c]c(C(F)(F)F)ccc1 + [H], 114.3
carboxy: O=C(O)Cc1cccc(C(F)(F)F)c1, O=C(O)Cc1[c]c(C(F)(F)F)ccc1 + [H], 114.4

substituent: molecule, product, bond dissociation enthalpy (kcal/mol)
4-methoxyphenyl: COc1ccc(C(O)CCO)cc1, COc1ccc([CH]O)cc1 + [CH2]CO, 77.9
trimethylsilyl: C[Si](C)(C)C(O)CCO, C[Si](C)(C)[CH]O + [CH2]CO, 82.5
tert-butyl: CC(C)(C)C(O)CCO, CC(C)(C)[CH]O + [CH2]CO, 87.8
H: OCCCO, [CH2]O + [CH2]CO, 88.2
fluoromethyl: OCCC(O)CF, [CH2]CO + O[CH]CF, 88.8
2-oxopropyl: CC(=O)CC(O)CCO, CC(=O)C[CH]O + [CH2]CO, 88.8
amino: NC(O)CCO, N[CH]O + [CH2]CO, 89.4
chloro: OCCC(O)Cl, [CH2]CO + O[CH]Cl, 90.9
hydroxy: OCCC(O)O, [CH2]CO + O[CH]O, 93.6